## Reaction enthalpies from bond strengths (computed, gas phase, 298.15 K, bond dissociation enthalpies in kcal/mol, from a machine-learned potential, ±0.5 kcal/mol)

CCCCC(C)O + S -> CS + CCCC(C)O; broken C-C in CCCCC(C)O 89.7, S-H in S 90.9; formed C-S in CS 74.4, C-H in CCCC(C)O 101.7; ΔH 180.6 - 176.1 = 4.5 kcal/mol